# Tautomeric equilibria (computed, isolated molecules, 298.15 K, machine-learned potential, ±2 kJ/mol)

tautomer A: tautomer B | ΔH (A to B) (kJ/mol) | ΔG (A to B) (kJ/mol)
C=C(O)OC(N)=C(O)NCC: CCNC(=O)C(N)OC(C)=O | -217.0 | -220.2
C=C(O)OC(N)C(=O)NCC: CCNC(=O)C(N)OC(C)=O | -108.8 | -113.3
CCN=C(O)C(N)OC(C)=O: CCNC(=O)C(N)OC(C)=O | -59.6 | -61.0
C=C(O)OC(N)C(O)=NCC: CCNC(=O)C(N)OC(C)=O | -156.1 | -161.5